**Calculated electron affinities of radicals (gas phase, 298.15 K, machine-learned potential, ±0.5 kcal/mol)**

radical	anion	electron affinity (kcal/mol)
N#Cc1ccc([CH]C(=O)C=CF)cc1	N#Cc1ccc([CH-]C(=O)C=CF)cc1	65.0
[NH]C(=O)c1nnc[nH]1	[NH-]C(=O)c1nnc[nH]1	80.0
NC(=O)C1=NN=C[N]1	NC(=O)c1nnc[n-]1	90.9
COC(=O)c1cncc([NH])c1	COC(=O)c1cncc([NH-])c1	49.8
[O]B(O)C1CCCC1COc1ccnnc1	[O-]B(O)C1CCCC1COc1ccnnc1	77.5
[CH2]C(=O)OC1CCCC(C=C)C1	C=CC1CCCC(OC([CH2-])=O)C1	41.3
C[N]C(=O)CCC(=O)O	C[N-]C(=O)CCC(=O)O	82.7
CNC(=O)[CH]CC(=O)O	CNC(=O)[CH-]CC(=O)O	54.6
CNC(=O)C[CH]C(=O)O	CNC(=O)C[CH-]C(=O)O	52.8
CNC(=O)CCC([O])=O	CNC(=O)CCC(=O)[O-]	92.4